# Reaction enthalpies from bond strengths (computed, isolated molecules, 298.15 K, bond dissociation enthalpies in kcal/mol, machine-learned potential, ±0.4 kcal/mol)

O=C(S)CBr + water (O) -> OCBr + O=CS
Broken: C-C in O=C(S)CBr 77.3, O-H in water (O) 118.6
Formed: C-O in OCBr 95.0, C-H in O=CS 86.5
ΔH = 195.9 - 181.5 = 14.4 kcal/mol